## Isomers (calculated, gas phase, 298.15 K, ±0.8 kJ/mol)

### C7H12S2

{"isomer": "C=C[C@@H](S)S/C=C/CC", "relative_enthalpy_kj_per_mol": 0}
{"isomer": "C=C[C@@H](S)S/C=C\\CC", "relative_enthalpy_kj_per_mol": 1}

### C7H16N2

{"isomer": "CN(C)[C@@H]1CC[C@@H](N)C1", "relative_enthalpy_kj_per_mol": 0}
{"isomer": "CN(C)[C@@H]1CC[C@H](N)C1", "relative_enthalpy_kj_per_mol": 0}

### C7H11NO3

{"isomer": "CO[C@@H](C=O)/C=C\\NC(C)=O", "relative_enthalpy_kj_per_mol": 0}
{"isomer": "CO[C@@H](C=O)/C=C/NC(C)=O", "relative_enthalpy_kj_per_mol": 10}